**Bond lengths and angles of CP(C)C[C@@H](Br)c1ccccc1, calculated (gas phase, atoms numbered as in the SMILES, hydrogens last)**

bond,length (Å)
C1-P2,1.837
P2-C3,1.837
P2-C4,1.859
C4-C5,1.519
C5-Br6,1.973
C5-C7,1.499
C7:C8,1.392
C8:C9,1.393
C9:C10,1.389
C10:C11,1.394
C11:C12,1.387
C12:C7,1.396
C1-H13,1.092
C1-H14,1.090
C1-H15,1.088
C3-H16,1.091
C3-H17,1.089
C3-H18,1.089
C4-H19,1.091
C4-H20,1.093
C5-H21,1.087
C8-H22,1.082
C9-H23,1.081
C10-H24,1.081
C11-H25,1.081
C12-H26,1.082

angle,value (degrees)
C1-P2-C3,98.5
C1-P2-C4,101.5
C3-P2-C4,97.2
P2-C4-C5,112.1
C4-C5-Br6,109.0
C4-C5-C7,113.5
Br6-C5-C7,110.3
C5-C7-C8,119.3
C5-C7-C12,121.3
C8-C7-C12,119.3
C7-C8-C9,120.4
C8-C9-C10,120.0
C9-C10-C11,119.7
C10-C11-C12,120.2